**Conformers of O=C1O[C@@H](Br)C[C@@H]1O, calculated (isolated molecules, atoms numbered as in the SMILES, hydrogens last, from a machine-learned potential, ±0.4 kJ/mol)**

| conformer | shape | ΔE (kJ/mol) |
| --- | --- | --- |
| 1 | C6-C7-O8-H13 -154° | 0.00 |
| 2 | C6-C7-O8-H13 -170° | 11.68 |